**Bonds broken and formed (calculated, gas phase, 298.15 K, bond dissociation enthalpies in kcal/mol, ±0.5 kcal/mol)**

C=COCC=CC(C)=O + S -> C=COCS + C=CC(C)=O; broken C-C in C=COCC=CC(C)=O 99.2, S-H in S 90.9; formed C-S in C=COCS 72.5, C-H in C=CC(C)=O 110.5; ΔH 190.1 - 183.0 = 7.1 kcal/mol

C=COCC=CC1CC1 + O -> C=COO + CC=CC1CC1; broken O-C in C=COCC=CC1CC1 48.7, O-H in O 118.6; formed O-O in C=COO 21.8, C-H in CC=CC1CC1 85.1; ΔH 167.3 - 106.9 = 60.4 kcal/mol

C=COCC=CC1CO1 + N -> C=COC(N)C=CC1CO1 + [H][H]; broken C-H in C=COCC=CC1CO1 81.8, N-H in N 107.2; formed C-N in C=COC(N)C=CC1CO1 74.4, H-H in [H][H] 104.1; ΔH 189.0 - 178.5 = 10.5 kcal/mol